## Reaction energies (computed, isolated molecules, 298.15 K, machine-learned potential, ±3 kJ/mol)

reaction: type; ΔH (kJ/mol); Gibbs energy of reaction (kJ/mol); log10 K
CC(C)(C)c1cscc1C(F)(F)F + ClCl (chlorine) ⇌ CC(C)(C)c1csc(Cl)c1C(F)(F)F + Cl (hydrogen chloride): chlorination of the aromatic ring; -86.4; -84.1; 14.7
CC(C)(C)c1cscc1C(F)(F)F + O[N+](=O)[O-] (nitric acid) ⇌ CC(C)(C)c1c(C(F)(F)F)csc1[N+](=O)[O-] + O (water): nitration of the aromatic ring with nitric acid; -69.7; -63.2; 11.1
CC(C)(C)c1cscc1C(F)(F)F + C (methane) ⇌ Cc1cscc1C(C)(C)C + FC(F)F (fluoroform): exchange of groups with methane; 15.9; 6.3; -1.1
CC(C)(C)c1cscc1C(F)(F)F + ClCl (chlorine) ⇌ CC(C)(CCl)c1cscc1C(F)(F)F + Cl (hydrogen chloride): chlorination of a saturated carbon; -119.7; -116.7; 20.4
CC(C)(C)c1cscc1C(N)=O + ClCl (chlorine) ⇌ CC(C)(C)c1c(C(N)=O)csc1Cl + Cl (hydrogen chloride): chlorination of the aromatic ring; -85.8; -83.8; 14.7
CC(C)(C)c1cscc1C(N)=O + C (methane) ⇌ Cc1cscc1C(C)(C)C + NC=O (formamide): exchange of groups with methane; 35.0; 23.6; -4.1
CC(C)(C)c1cscc1C(N)=O + O (water) ⇌ CC(C)(C)c1cscc1C(=O)O + N (ammonia): hydrolysis of the C(=O)-N bond; 2.5; 4.6; -0.8
CC(C)(C)c1cscc1C(N)=O + ClCl (chlorine) ⇌ CC(C)(CCl)c1cscc1C(N)=O + Cl (hydrogen chloride): chlorination of a saturated carbon; -125.1; -121.7; 21.3
CC(C)(C)c1cscc1C=O + C#N (hydrogen cyanide) ⇌ CC(C)(C)c1cscc1C(O)C#N: addition of hydrogen cyanide to the carbonyl group; -36.2; 8.6; -1.5
CC(C)(C)c1cscc1C=O + CO (methanol) ⇌ COC(O)c1cscc1C(C)(C)C: addition of methanol to the carbonyl group; -29.8; 22.0; -3.9
CC(C)(C)c1cscc1C=O + O (water) ⇌ CC(C)(C)c1cscc1C(O)O: hydration of the carbonyl group; -9.4; 36.9; -6.5
CC(C)(C)c1cscc1C=O + CN (methylamine) ⇌ CN=Cc1cscc1C(C)(C)C + O (water): imine formation with methylamine; -15.3; -11.3; 2.0
CC(C)(C)c1cscc1CO + O[N+](=O)[O-] (nitric acid) ⇌ CC(C)(C)c1c(CO)csc1[N+](=O)[O-] + O (water): nitration of the aromatic ring with nitric acid; -78.5; -71.9; 12.6
CC(C)(C)c1cscc1CO + ClCl (chlorine) ⇌ CC(C)(CCl)c1cscc1CO + Cl (hydrogen chloride): chlorination of a saturated carbon; -124.7; -120.7; 21.2
CC(C)(C)c1cscc1CO + ClCl (chlorine) ⇌ CC(C)(C)c1csc(Cl)c1CO + Cl (hydrogen chloride): chlorination of the aromatic ring; -111.8; -111.0; 19.5
CC(C)(C)c1cscc1CO + ClCl (chlorine) ⇌ CC(C)(C)c1c(CO)csc1Cl + Cl (hydrogen chloride): chlorination of the aromatic ring; -92.4; -89.4; 15.7